## Calculated bond dissociation enthalpies (gas phase, 298.15 K, from a machine-learned potential, ±0.6 kcal/mol)

### CC(=O)Cc1cccc(OO)c1

{"bond": "O-O", "radicals_formed": "CC(=O)Cc1cccc([O])c1 + hydroxyl radical, [OH]", "bond_dissociation_enthalpy_kcal_per_mol": 22.8}
{"bond": "C-C", "radicals_formed": "acetyl radical, C[C]=O + [CH2]c1cccc(OO)c1", "bond_dissociation_enthalpy_kcal_per_mol": 71.3}
{"bond": "C-O", "radicals_formed": "CC(=O)Cc1c[c]ccc1 + [O]O", "bond_dissociation_enthalpy_kcal_per_mol": 83.6}
{"bond": "C-H", "radicals_formed": "CC(=O)[CH]c1cccc(OO)c1 + hydrogen atom, [H]", "bond_dissociation_enthalpy_kcal_per_mol": 84.7}
{"bond": "C-C", "radicals_formed": "methyl radical, [CH3] + O=[C]Cc1cccc(OO)c1", "bond_dissociation_enthalpy_kcal_per_mol": 84.8}
{"bond": "O-H", "radicals_formed": "CC(=O)Cc1cccc(O[O])c1 + hydrogen atom, [H]", "bond_dissociation_enthalpy_kcal_per_mol": 86.5}
{"bond": "C-H", "radicals_formed": "[CH2]C(=O)Cc1cccc(OO)c1 + hydrogen atom, [H]", "bond_dissociation_enthalpy_kcal_per_mol": 96.5}
{"bond": "C-C", "radicals_formed": "[CH2]C(C)=O + OOc1c[c]ccc1", "bond_dissociation_enthalpy_kcal_per_mol": 97.1}
{"bond": "C-H", "radicals_formed": "CC(=O)Cc1c[c]cc(OO)c1 + hydrogen atom, [H]", "bond_dissociation_enthalpy_kcal_per_mol": 112.9}
{"bond": "C-H", "radicals_formed": "CC(=O)Cc1[c]ccc(OO)c1 + hydrogen atom, [H]", "bond_dissociation_enthalpy_kcal_per_mol": 113.8}
{"bond": "C-H", "radicals_formed": "CC(=O)Cc1cc[c]c(OO)c1 + hydrogen atom, [H]", "bond_dissociation_enthalpy_kcal_per_mol": 114.9}
{"bond": "C-H", "radicals_formed": "CC(=O)Cc1[c]c(OO)ccc1 + hydrogen atom, [H]", "bond_dissociation_enthalpy_kcal_per_mol": 115.0}

### O=[N+]([O-])c1ccc(C2C=CCC=C2)cc1

{"bond": "C-H", "radicals_formed": "O=[N+]([O-])c1ccc([C]2C=CCC=C2)cc1 + hydrogen atom, [H]", "bond_dissociation_enthalpy_kcal_per_mol": 69.9}
{"bond": "C-N", "radicals_formed": "O=[N+][O-] + [c]1ccc(C2C=CCC=C2)cc1", "bond_dissociation_enthalpy_kcal_per_mol": 74.3}
{"bond": "C-H", "radicals_formed": "O=[N+]([O-])c1ccc(C2C=C[CH]C=C2)cc1 + hydrogen atom, [H]", "bond_dissociation_enthalpy_kcal_per_mol": 76.2}
{"bond": "C-C", "radicals_formed": "O=[N+]([O-])c1cc[c]cc1 + [CH]1C=CCC=C1", "bond_dissociation_enthalpy_kcal_per_mol": 79.5}
{"bond": "C-H", "radicals_formed": "O=[N+]([O-])c1ccc(C2C=[C]CC=C2)cc1 + hydrogen atom, [H]", "bond_dissociation_enthalpy_kcal_per_mol": 109.9}
{"bond": "C-H", "radicals_formed": "O=[N+]([O-])c1ccc(C2[C]=CCC=C2)cc1 + hydrogen atom, [H]", "bond_dissociation_enthalpy_kcal_per_mol": 110.6}
{"bond": "C-H", "radicals_formed": "O=[N+]([O-])c1c[c]c(C2C=CCC=C2)cc1 + hydrogen atom, [H]", "bond_dissociation_enthalpy_kcal_per_mol": 113.4}
{"bond": "C-H", "radicals_formed": "O=[N+]([O-])c1[c]cc(C2C=CCC=C2)cc1 + hydrogen atom, [H]", "bond_dissociation_enthalpy_kcal_per_mol": 115.2}